## Conformers (calculated, isolated molecules, atoms numbered as in the SMILES, hydrogens last, machine-learned potential, ±0.1 kcal/mol)

### C[Si](C)(C)[C@H]1CCCCCCO1

| conformer | shape | ΔE (kcal/mol) |
| --- | --- | --- |
| 1 | C1-Si2-C5-C6 58° | 0.00 |
| 2 | C1-Si2-C5-C6 58° | 0.61 |
| 3 | C1-Si2-C5-C6 -57° | 0.67 |
| 4 | C1-Si2-C5-C6 -59° | 1.65 |
| 5 | C1-Si2-C5-C6 -73° | 2.45 |

### CN1CCC[C@]2(CO)CCN[C@H]2[C@]2(Br)[C@H](Br)CC[C@]12C#N

| conformer | shape | ΔE (kcal/mol) |
| --- | --- | --- |
| 1 | C5-C6-C7-O8 -168°; C6-C7-O8-H33 -47°; hydrogen bond O8-H···N11 2.08 Å | 0.00 |
| 2 | C5-C6-C7-O8 -161°; C6-C7-O8-H33 -46°; hydrogen bond O8-H···N11 2.03 Å | 1.12 |
| 3 | C5-C6-C7-O8 -167°; C6-C7-O8-H33 -174°; hydrogen bond N11-H···O8 2.22 Å | 1.76 |
| 4 | C5-C6-C7-O8 -63°; C6-C7-O8-H33 168° | 2.51 |
| 5 | C5-C6-C7-O8 -57°; C6-C7-O8-H33 -78° | 4.15 |

### CN1CCC[C@]2(CO)CCN[C@H]2[C@]2(Br)[C@H](Br)CC[C@@]12C#N

| conformer | shape | ΔE (kcal/mol) |
| --- | --- | --- |
| 1 | C5-C6-C7-O8 -163°; C6-C7-O8-H33 -169°; hydrogen bond N11-H···O8 2.25 Å | 0.00 |
| 2 | C5-C6-C7-O8 -52°; C6-C7-O8-H33 -177° | 0.17 |
| 3 | C5-C6-C7-O8 -57°; C6-C7-O8-H33 71° | 0.38 |
| 4 | C5-C6-C7-O8 -165°; C6-C7-O8-H33 74°; hydrogen bond N11-H···O8 2.27 Å | 0.92 |
| 5 | C5-C6-C7-O8 -171°; C6-C7-O8-H33 79°; hydrogen bond N11-H···O8 2.16 Å | 3.26 |

### CN1CCC[C@]2(CO)CCN[C@H]2[C@@]2(Br)[C@H](Br)CC[C@]12C#N

| conformer | shape | ΔE (kcal/mol) |
| --- | --- | --- |
| 1 | C5-C6-C7-O8 -171°; C6-C7-O8-H33 -32°; hydrogen bond O8-H···N11 1.92 Å | 0.00 |
| 2 | C5-C6-C7-O8 67°; C6-C7-O8-H33 -63° | 3.09 |
| 3 | C5-C6-C7-O8 -62°; C6-C7-O8-H33 169° | 3.81 |
| 4 | C5-C6-C7-O8 -63°; C6-C7-O8-H33 77° | 4.91 |

### FC(F)(F)CC[C@H](Br)[C@H]1CO1

| conformer | shape | ΔE (kcal/mol) |
| --- | --- | --- |
| 1 | F1-C2-C5-C6 60°; C2-C5-C6-C7 -180°; C5-C6-C7-Br8 -66°; C6-C7-C9-C10 -145° | 0.00 |
| 2 | F1-C2-C5-C6 61°; C2-C5-C6-C7 179°; C5-C6-C7-Br8 -177°; C6-C7-C9-C10 -151° | 0.26 |
| 3 | F1-C2-C5-C6 67°; C2-C5-C6-C7 -70°; C5-C6-C7-Br8 -62°; C6-C7-C9-C10 -145° | 0.48 |
| 4 | F1-C2-C5-C6 62°; C2-C5-C6-C7 -176°; C5-C6-C7-Br8 66°; C6-C7-C9-C10 -138° | 0.71 |
| 5 | F1-C2-C5-C6 -62°; C2-C5-C6-C7 78°; C5-C6-C7-Br8 -176°; C6-C7-C9-C10 -148° | 0.98 |

### FC(F)(F)CC[C@H](Br)[C@@H]1CO1

| conformer | shape | ΔE (kcal/mol) |
| --- | --- | --- |
| 1 | F1-C2-C5-C6 -178°; C2-C5-C6-C7 -177°; C5-C6-C7-Br8 -68°; C6-C7-C9-C10 24° | 0.00 |
| 2 | F1-C2-C5-C6 179°; C2-C5-C6-C7 -176°; C5-C6-C7-Br8 -63°; C6-C7-C9-C10 -93° | 0.22 |
| 3 | F1-C2-C5-C6 65°; C2-C5-C6-C7 -71°; C5-C6-C7-Br8 -61°; C6-C7-C9-C10 -93° | 0.64 |
| 4 | F1-C2-C5-C6 61°; C2-C5-C6-C7 -180°; C5-C6-C7-Br8 66°; C6-C7-C9-C10 149° | 0.82 |
| 5 | F1-C2-C5-C6 -179°; C2-C5-C6-C7 177°; C5-C6-C7-Br8 -175°; C6-C7-C9-C10 -97° | 1.15 |